Enthalpies of isomers, computed (isolated molecules, 298.15 K)

**C15H23N5O (±1.3 kJ/mol)**

{"isomer": "OCc1cnnn1/C=C/[C@H]1CN[C@@H]2CC[C@]23CCN[C@H]3C1", "delta_h_relative_to_the_lowest_isomer_listed_kj_per_mol": 107}
{"isomer": "OCc1cnnn1/C=C/[C@H]1CN[C@H]2CC[C@@]23CCN[C@@H]3C1", "delta_h_relative_to_the_lowest_isomer_listed_kj_per_mol": 107}
{"isomer": "OCc1cnnn1/C=C/[C@H]1CN[C@H]2CC[C@]23CCN[C@H]3C1", "delta_h_relative_to_the_lowest_isomer_listed_kj_per_mol": 8}
{"isomer": "OCc1cnnn1/C=C/[C@H]1CN[C@@H]2CC[C@@]23CCN[C@H]3C1", "delta_h_relative_to_the_lowest_isomer_listed_kj_per_mol": 0}

**C12H9Cl (±1 kJ/mol)**

{"isomer": "C#CC(=C)/C=C\\c1ccc(Cl)cc1", "delta_h_relative_to_the_lowest_isomer_listed_kj_per_mol": 22}
{"isomer": "C#CC(=C)/C=C/c1ccc(Cl)cc1", "delta_h_relative_to_the_lowest_isomer_listed_kj_per_mol": 0}

**C6H11BN2O6 (±1 kJ/mol)**

{"isomer": "O=[N+]([O-])[C@H]1CC[C@](O)(/C=N/OB(O)O)C1", "delta_h_relative_to_the_lowest_isomer_listed_kj_per_mol": 12}
{"isomer": "O=[N+]([O-])[C@H]1CC[C@](O)(/C=N\\OB(O)O)C1", "delta_h_relative_to_the_lowest_isomer_listed_kj_per_mol": 11}
{"isomer": "O=[N+]([O-])[C@H]1CC[C@@](O)(/C=N/OB(O)O)C1", "delta_h_relative_to_the_lowest_isomer_listed_kj_per_mol": 2}
{"isomer": "O=[N+]([O-])[C@H]1CC[C@@](O)(/C=N\\OB(O)O)C1", "delta_h_relative_to_the_lowest_isomer_listed_kj_per_mol": 0}

**C8H12O2 (±0.8 kJ/mol)**

{"isomer": "C[C@H]1CCC(=O)[C@H](C=O)C1", "delta_h_relative_to_the_lowest_isomer_listed_kj_per_mol": 0}
{"isomer": "C[C@H]1CCC(=O)[C@@H](C=O)C1", "delta_h_relative_to_the_lowest_isomer_listed_kj_per_mol": 0}

**C16H20O (±1.1 kJ/mol)**

{"isomer": "C=C/C=C(/C(=O)Cc1ccccc1)C(C)(C)C", "delta_h_relative_to_the_lowest_isomer_listed_kj_per_mol": 9}
{"isomer": "C=C/C=C(\\C(=O)Cc1ccccc1)C(C)(C)C", "delta_h_relative_to_the_lowest_isomer_listed_kj_per_mol": 0}

**C10H19NSSi (±2 kJ/mol)**

{"isomer": "C[Si](C)(C)C[C@H](CN)c1cccs1", "delta_h_relative_to_the_lowest_isomer_listed_kj_per_mol": 20}
{"isomer": "CC(C)Sc1cc[nH]c1[Si](C)(C)C", "delta_h_relative_to_the_lowest_isomer_listed_kj_per_mol": 0}

**C10H13NO (±0.9 kJ/mol)**

{"isomer": "C=C[C@H](C#N)C[C@H](C=C)[C@@H]1CO1", "delta_h_relative_to_the_lowest_isomer_listed_kj_per_mol": 6}
{"isomer": "C=C[C@H](C#N)C[C@H](C=C)[C@H]1CO1", "delta_h_relative_to_the_lowest_isomer_listed_kj_per_mol": 3}
{"isomer": "C=C[C@H](C#N)C[C@@H](C=C)[C@@H]1CO1", "delta_h_relative_to_the_lowest_isomer_listed_kj_per_mol": 1}
{"isomer": "C=C[C@H](C#N)C[C@@H](C=C)[C@H]1CO1", "delta_h_relative_to_the_lowest_isomer_listed_kj_per_mol": 0}

**C6H11NO (±1.5 kJ/mol)**

{"isomer": "C#CCC[C@H](O)CN", "delta_h_relative_to_the_lowest_isomer_listed_kj_per_mol": 141}
{"isomer": "CC(C)C[C@H](O)C#N", "delta_h_relative_to_the_lowest_isomer_listed_kj_per_mol": 0}